Calculated electron affinities of radicals (gas phase, 298.15 K, from a machine-learned potential, ±2 kJ/mol)

radical	anion	electron affinity (kJ/mol)
C=CCC(O)[CH]C(C)=O	C=CCC(O)[CH-]C(C)=O	221
[CH2]C(=O)CC(O)CC=C	C=CCC(O)CC([CH2-])=O	232
C=CCC([O])CC(C)=O	C=CCC([O-])CC(C)=O	250